Proton affinities, calculated (gas phase, 298.15 K, machine-learned potential, ±0.5 kcal/mol)

CC(=O)CSCO:

| ion formed | atom | proton affinity (kcal/mol) |
| --- | --- | --- |
| CC(=[OH+])CSCO | O | 206.9 |
| CC(=O)C[SH+]CO | S | 198.4 |

CC(=O)CSCOC(C)=O:

| ion formed | atom | proton affinity (kcal/mol) |
| --- | --- | --- |
| CC(=O)CSCOC(C)=[OH+] | O | 210.2 |
| CC(=O)OCSCC(C)=[OH+] | O | 209.2 |
| CC(=O)C[SH+]COC(C)=O | S | 195.0 |

CC(=O)CSCS:

| ion formed | atom | proton affinity (kcal/mol) |
| --- | --- | --- |
| CC(=[OH+])CSCS | O | 201.4 |
| CC(=O)C[SH+]CS | S | 199.8 |

CC(=O)CSCS(C)(=O)=O:

| ion formed | atom | proton affinity (kcal/mol) |
| --- | --- | --- |
| CC(=[OH+])CSCS(C)(=O)=O | O | 209.0 |
| CC(=O)CSCS(C)(=O)=[OH+] | O | 206.6 |
| CC(=O)C[SH+]CS(C)(=O)=O | S | 195.4 |